Bond lengths and angles of C=CC/C(=N\O)C(=C)C, calculated (isolated molecules, atoms numbered as in the SMILES, hydrogens last)

bond: length (Å)
C1=C2: 1.331
C2-C3: 1.502
C3-C4: 1.506
C4=N5: 1.287
N5-O6: 1.402
C4-C7: 1.473
C7=C8: 1.340
C7-C9: 1.501

angle: value (degrees)
C1-C2-C3: 124.0
C2-C3-C4: 111.5
C3-C4-N5: 122.8
C3-C4-C7: 122.1
N5-C4-C7: 115.1
C4-N5-O6: 111.7
C4-C7-C8: 121.1
C4-C7-C9: 117.5
C8-C7-C9: 121.4